Bond lengths and angles, computed (isolated molecules, atoms numbered as in the SMILES, hydrogens last):

**NC[C@@H]1C[C@@H](Cl)C[C@H]1/C=C/c1ccc(F)nc1[C@@H](O)c1nn[nH]n1**

bond     length (Å)
N1-C2    1.465
C2-C3    1.525
C3-C4    1.524
C4-C5    1.524
C5-Cl6   1.802
C5-C7    1.540
C7-C8    1.548
C8-C9    1.492
C9=C10   1.338
C10-C11  1.468
C11:C12  1.399
C12:C13  1.382
C13:C14  1.386
C14-F15  1.331
C14:N16  1.307
N16:C17  1.336
C17-C18  1.525
C18-O19  1.398
C18-C20  1.502
C20:N21  1.351
N21:N22  1.311
N22:N23  1.316
N23:N24  1.323
C8-C3    1.540
C17:C11  1.400
N24:C20  1.326

angle       value (degrees)
N1-C2-C3    117.5
C2-C3-C4    116.6
C2-C3-C8    115.3
C4-C3-C8    102.3
C3-C4-C5    103.2
C4-C5-Cl6   109.5
C4-C5-C7    105.2
Cl6-C5-C7   110.4
C5-C7-C8    106.2
C7-C8-C9    114.3
C7-C8-C3    103.9
C9-C8-C3    113.1
C8-C9-C10   123.8
C9-C10-C11  125.1

**NC[C@@H]1C[C@@H](Cl)CN[C@@]2(Br)CSC[C@@H]2[C@H]1OC(=O)Cc1nnc[nH]1**

bond     length (Å)
N1-C2    1.463
C2-C3    1.528
C3-C4    1.539
C4-C5    1.522
C5-Cl6   1.802
C5-C7    1.523
C7-N8    1.462
N8-C9    1.435
C9-Br10  1.985
C9-C11   1.531
C11-S12  1.811
S12-C13  1.820
C13-C14  1.528
C14-C15  1.525
C15-O16  1.460
O16-C17  1.333
C17=O18  1.210
C17-C19  1.507
C19-C20  1.489
C20:N21  1.307
N21:N22  1.383
N22:C23  1.305
C23:N24  1.360
C15-C3   1.534
N24:C20  1.359
C14-C9   1.530

angle        value (degrees)
N1-C2-C3     109.3
C2-C3-C4     115.2
C2-C3-C15    112.4
C4-C3-C15    115.1
C3-C4-C5     117.7
C4-C5-Cl6    107.3
C4-C5-C7     117.9
Cl6-C5-C7    106.1
C5-C7-N8     111.1
C7-N8-C9     118.0
N8-C9-Br10   105.7
N8-C9-C11    114.1
N8-C9-C14    114.7
Br10-C9-C11  106.9